## Proton affinities, computed (isolated molecules, 298.15 K, ±2 kJ/mol)

### O=[N+]([O-])c1ccc(C2CCC2B(O)O)cc1

ion formed: atom; proton affinity (kJ/mol)
O=[N+]([O-])c1ccc(C2CCC2B(O)[OH2+])cc1: O; 779.5

### CSc1nc(F)cs1

CSc1[nH+]c(F)cs1: N; 886.2
C[SH+]c1nc(F)cs1: S; 784.9

### CN(CCN)C(=O)C[SiH3]

CN(CC[NH3+])C(=O)C[SiH3]: N; 980.7
CN(CCN)C(=[OH+])C[SiH3]: O; 979.3

### CSC(C)CS

C[SH+]C(C)CS: S; 858.9

### C=CC(S(C)=O)S(C)(=O)=O

C=CC(S(C)=[OH+])S(C)(=O)=O: O; 887.3

### C=CCC1=NCCO1

C=CCC1=[NH+]CCO1: N; 953.3
C=CCC1=NCC[OH+]1: O; 787.4